# Conformers (computed, isolated molecules, atoms numbered as in the SMILES, hydrogens last, ±0.1 kcal/mol)

## N#CC/N=C/C=C/CO

| conformer | shape | ΔE (kcal/mol) |
| --- | --- | --- |
| 1 | C2-C3-N4-C5 121°; N4-C5-C6-C7 179°; C6-C7-C8-O9 3°; C7-C8-O9-H17 68° | 0.00 |
| 2 | C2-C3-N4-C5 -120°; N4-C5-C6-C7 -180°; C6-C7-C8-O9 124°; C7-C8-O9-H17 -62° | 0.13 |
| 3 | C2-C3-N4-C5 -122°; N4-C5-C6-C7 -179°; C6-C7-C8-O9 131°; C7-C8-O9-H17 172° | 0.86 |
| 4 | C2-C3-N4-C5 122°; N4-C5-C6-C7 -179°; C6-C7-C8-O9 132°; C7-C8-O9-H17 174° | 0.99 |

## N#CC/N=C/C=C\CO

| conformer | shape | ΔE (kcal/mol) |
| --- | --- | --- |
| 1 | C2-C3-N4-C5 120°; N4-C5-C6-C7 -23°; C6-C7-C8-O9 73°; C7-C8-O9-H17 -70°; hydrogen bond O9-H···N4 2.03 Å | 0.00 |
| 2 | C2-C3-N4-C5 -120°; N4-C5-C6-C7 -178°; C6-C7-C8-O9 -127°; C7-C8-O9-H17 58° | 0.93 |
| 3 | C2-C3-N4-C5 121°; N4-C5-C6-C7 180°; C6-C7-C8-O9 50°; C7-C8-O9-H17 58° | 1.28 |
| 4 | C2-C3-N4-C5 180°; N4-C5-C6-C7 180°; C6-C7-C8-O9 1°; C7-C8-O9-H17 -179° | 2.47 |

## N#CC/N=C\C=C/CO

| conformer | shape | ΔE (kcal/mol) |
| --- | --- | --- |
| 1 | C2-C3-N4-C5 -78°; N4-C5-C6-C7 97°; C6-C7-C8-O9 -133°; C7-C8-O9-H17 77°; hydrogen bond O9-H···N1 2.09 Å | 0.00 |
| 2 | C2-C3-N4-C5 71°; N4-C5-C6-C7 178°; C6-C7-C8-O9 128°; C7-C8-O9-H17 -61° | 0.55 |
| 3 | C2-C3-N4-C5 116°; N4-C5-C6-C7 -62°; C6-C7-C8-O9 115°; C7-C8-O9-H17 -155° | 0.68 |
| 4 | C2-C3-N4-C5 68°; N4-C5-C6-C7 -177°; C6-C7-C8-O9 -129°; C7-C8-O9-H17 62° | 0.70 |
| 5 | C2-C3-N4-C5 178°; N4-C5-C6-C7 178°; C6-C7-C8-O9 128°; C7-C8-O9-H17 -63° | 1.34 |

## N#CC/N=C\C=C\CO

| conformer | shape | ΔE (kcal/mol) |
| --- | --- | --- |
| 1 | C2-C3-N4-C5 65°; N4-C5-C6-C7 -176°; C6-C7-C8-O9 -4°; C7-C8-O9-H17 -66° | 0.00 |
| 2 | C2-C3-N4-C5 -68°; N4-C5-C6-C7 -179°; C6-C7-C8-O9 125°; C7-C8-O9-H17 -63° | 0.91 |
| 3 | C2-C3-N4-C5 -179°; N4-C5-C6-C7 -180°; C6-C7-C8-O9 0°; C7-C8-O9-H17 179° | 1.08 |
| 4 | C2-C3-N4-C5 72°; N4-C5-C6-C7 179°; C6-C7-C8-O9 6°; C7-C8-O9-H17 69° | 1.19 |
| 5 | C2-C3-N4-C5 -67°; N4-C5-C6-C7 -179°; C6-C7-C8-O9 -124°; C7-C8-O9-H17 62° | 1.21 |

## COC(Br)(C[S@@](C)=O)OC

| conformer | shape | ΔE (kcal/mol) |
| --- | --- | --- |
| 1 | C1-O2-C3-Br4 73°; O2-C3-C5-S6 78°; C3-C5-S6-C7 -40°; O2-C3-O9-C10 -180° | 0.00 |
| 2 | C1-O2-C3-Br4 -69°; O2-C3-C5-S6 56°; C3-C5-S6-C7 92°; O2-C3-O9-C10 46° | 0.31 |
| 3 | C1-O2-C3-Br4 66°; O2-C3-C5-S6 -55°; C3-C5-S6-C7 174°; O2-C3-O9-C10 -44° | 2.48 |
| 4 | C1-O2-C3-Br4 -66°; O2-C3-C5-S6 146°; C3-C5-S6-C7 69°; O2-C3-O9-C10 46° | 2.64 |
| 5 | C1-O2-C3-Br4 64°; O2-C3-C5-S6 173°; C3-C5-S6-C7 161°; O2-C3-O9-C10 -60° | 2.96 |

## c1ccc(C[C@@H]2CCC[C@@H](C3CC3)N2)cc1

| conformer | shape | ΔE (kcal/mol) |
| --- | --- | --- |
| 1 | C3-C4-C5-C6 68°; C4-C5-C6-C7 176°; C9-C10-C11-C12 -89°; C5 on C6 axial; C11 on C10 equatorial | 0.00 |
| 2 | C3-C4-C5-C6 -100°; C4-C5-C6-C7 -177°; C9-C10-C11-C12 -159°; C5 on C6 equatorial; C11 on C10 axial | 0.17 |
| 3 | C3-C4-C5-C6 -74°; C4-C5-C6-C7 -62°; C9-C10-C11-C12 -85°; C5 on C6 axial; C11 on C10 equatorial | 1.35 |
| 4 | C3-C4-C5-C6 82°; C4-C5-C6-C7 -177°; C9-C10-C11-C12 150°; C5 on C6 axial; C11 on C10 equatorial | 1.72 |
| 5 | C3-C4-C5-C6 78°; C4-C5-C6-C7 -178°; C9-C10-C11-C12 153°; C5 on C6 axial; C11 on C10 equatorial | 1.72 |